Molecules in contact, calculated (gas phase, best geometry found, against the relaxed molecules far apart, from a machine-learned potential, ±0.004 eV)

| pair | energy gained on contact (eV) |
| --- | --- |
| F[C@@H](Cl)[C@@H]1CO1 with CC(N)=O | 0.444 |

19
F[C@@H](Cl)[C@@H]1CO1 and CC(N)=O, energy gained on contact 0.444 eV
F 2.537 1.405 -0.359
C 1.950 0.834 0.735
Cl 3.213 0.447 1.917
C 0.994 1.802 1.352
C -0.242 1.299 1.939
O -0.241 1.946 0.651
H 1.463 -0.092 0.441
H 1.431 2.729 1.702
H -0.440 0.235 1.896
H -0.719 1.871 2.722
C -1.256 -2.420 -1.800
C -0.843 -1.271 -0.915
N -1.124 -0.032 -1.368
O -0.282 -1.462 0.156
H -0.365 -2.980 -2.074
H -1.900 -3.082 -1.226
H -1.774 -2.102 -2.701
H -1.556 0.107 -2.260
H -0.845 0.765 -0.810